Deprotonation enthalpies, calculated (gas phase, 298.15 K, ±0.6 kcal/mol)

c1coc(-c2ccc(-c3cccs3)[nH]2)c1

ion formed: atom, deprotonation enthalpy (kcal/mol)
- c1coc(-c2ccc(-c3cccs3)[n-]2)c1: N, 340.8

Brc1cc2cccc(-c3ccccc3)c2[nH]1

- Brc1cc2cccc(-c3ccccc3)c2[n-]1: N, 336.2

Brc1cc2cccc(Br)c2[nH]1

- Brc1cc2cccc(Br)c2[n-]1: N, 334.8

Brc1cc2cccc(C3CC3)c2[nH]1

- Brc1cc2cccc(C3CC3)c2[n-]1: N, 337.7

Brc1cc2ccccc2[nH]1

- Brc1cc2ccccc2[n-]1: N, 338.8

Brc1cccc2cc(-c3ccccc3)[nH]c12

- Brc1cccc2cc(-c3ccccc3)[n-]c12: N, 339.1